# Bond dissociation enthalpies, calculated (gas phase, 298.15 K, ±0.019 eV)

## O=C(CF)CCF

bond: radicals formed; bond dissociation enthalpy (eV)
C-F: [CH2]CC(=O)CF + fluorine atom ([F]); 4.849
C-F: [CH2]C(=O)CCF + fluorine atom ([F]); 4.513
C-H: O=C(CF)C[CH]F + hydrogen atom ([H]); 4.344
C-H: O=C([CH]CF)CF + hydrogen atom ([H]); 4.027
C-H: O=C([CH]F)CCF + hydrogen atom ([H]); 3.947
C-C: O=[C]CF + [CH2]CF; 3.708
C-C: [CH2]C(=O)CF + [CH2]F; 3.676
C-C: O=[C]CCF + [CH2]F; 3.635

## methylcyclopentane (CC1CCCC1)

C-H: [CH2]C1CCCC1 + hydrogen atom ([H]); 4.395
C-H: CC1[CH]CCC1 + hydrogen atom ([H]); 4.187
C-H: CC1C[CH]CC1 + hydrogen atom ([H]); 4.170
C-H: C[C]1CCCC1 + hydrogen atom ([H]); 4.107
C-C: methyl radical ([CH3]) + [CH]1CCCC1; 3.737

## C=COCCC(C)=O

C-H: [CH]=COCCC(C)=O + hydrogen atom ([H]); 4.909
C-H: C=[C]OCCC(C)=O + hydrogen atom ([H]); 4.767
C-O: vinyl radical ([CH]=C) + CC(=O)CC[O]; 4.402
C-H: C=CO[CH]CC(C)=O + hydrogen atom ([H]); 4.217
C-H: [CH2]C(=O)CCOC=C + hydrogen atom ([H]); 4.179
C-H: C=COC[CH]C(C)=O + hydrogen atom ([H]); 4.045
C-C: C=COCC[C]=O + methyl radical ([CH3]); 3.699
C-C: [CH2]COC=C + acetyl radical (C[C]=O); 3.657
C-C: [CH2]OC=C + [CH2]C(C)=O; 3.612
C-O: C=C[O] + [CH2]CC(C)=O; 2.863